**Computed tautomers (isolated molecules, 298.15 K, machine-learned potential, ±0.03 eV)**

tautomer A	tautomer B	ΔH (A to B) (eV)	ΔG (A to B) (eV)
CC(=O)OC1CCN(S(C)(=O)=O)CC1	C=C(O)OC1CCN(S(C)(=O)=O)CC1	1.146	1.178